Molecules relaxed and distorted: calculated positions (Å); atoms in the order of the SMILES, hydrogens last

# C=C(O)CC=O

Relaxed:
C1: at (0.652, -0.557, 1.743)
C2: at (0.045, 0.129, 0.777)
O3: at (-0.987, 0.971, 1.061)
C4: at (0.497, 0.096, -0.655)
C5: at (-0.607, -0.083, -1.664)
O6: at (-1.760, 0.237, -1.473)
H7: at (0.307, -0.486, 2.763)
H8: at (1.506, -1.175, 1.517)
H9: at (-1.565, 0.995, 0.286)
H10: at (0.973, 1.051, -0.915)
H11: at (1.248, -0.678, -0.802)
H12: at (-0.308, -0.501, -2.639)

3.394 eV higher:
C1: at (0.735, -0.643, 1.694)
C2: at (0.123, 0.111, 0.743)
O3: at (-0.942, 0.808, 1.113)
C4: at (0.636, 0.327, -0.641)
C5: at (-0.546, -0.172, -1.557)
O6: at (-1.748, 0.309, -1.527)
H7: at (0.305, -0.453, 2.791)
H8: at (1.472, -1.169, 1.358)
H9: at (-1.484, 1.020, 0.210)
H10: at (1.137, 0.995, -0.901)
H11: at (1.211, -0.680, -0.725)
H12: at (-0.298, -0.499, -2.585)

# NC(=O)[C@@H]1O[C@@H]1[C@@H]1CO1

0.343 eV higher:
N1: at (1.174, -1.975, -0.485)
C2: at (0.615, -1.628, 0.696)
O3: at (1.163, -1.718, 1.776)
C4: at (-0.786, -1.092, 0.594)
O5: at (-1.345, -0.968, -0.715)
C6: at (-0.982, 0.178, -0.012)
C7: at (-0.007, 1.120, -0.495)
C8: at (0.105, 2.480, 0.029)
O9: at (-0.476, 2.238, -1.253)
H10: at (0.612, -1.971, -1.318)
H11: at (2.077, -2.411, -0.478)
H12: at (-1.450, -1.477, 1.357)
H13: at (-1.961, 0.746, 0.365)
H14: at (0.874, 0.638, -0.897)
H15: at (-0.590, 2.813, 0.789)
H16: at (1.068, 2.972, 0.013)

Relaxed:
N1: at (1.174, -1.975, -0.485)
C2: at (0.615, -1.628, 0.696)
O3: at (1.163, -1.718, 1.776)
C4: at (-0.786, -1.092, 0.594)
O5: at (-1.345, -0.968, -0.715)
C6: at (-1.071, 0.230, 0.022)
C7: at (-0.007, 1.120, -0.495)
C8: at (0.105, 2.480, 0.029)
O9: at (-0.476, 2.238, -1.253)
H10: at (0.612, -1.971, -1.318)
H11: at (2.077, -2.411, -0.478)
H12: at (-1.450, -1.477, 1.357)
H13: at (-1.961, 0.746, 0.365)
H14: at (0.874, 0.638, -0.897)
H15: at (-0.590, 2.813, 0.789)
H16: at (1.068, 2.972, 0.013)

# C=CC(C=C)O/C=C\c1ccc(C)cc1

2.021 eV higher:
C1: at (1.472, -2.317, -1.343)
C2: at (2.435, -1.557, -1.950)
C3: at (2.394, -0.031, -1.902)
C4: at (3.582, 0.451, -1.174)
C5: at (4.519, 1.112, -1.659)
O6: at (1.240, 0.440, -1.196)
C7: at (0.115, 0.404, -1.937)
C8: at (-1.191, 0.408, -1.455)
C9: at (-1.602, 0.351, -0.047)
C10: at (-0.766, 0.496, 1.034)
C11: at (-1.251, 0.358, 2.332)
C12: at (-2.662, 0.196, 2.619)
C13: at (-3.204, 0.232, 4.038)
C14: at (-3.435, 0.319, 1.504)
C15: at (-2.896, 0.304, 0.153)
H16: at (0.727, -1.910, -0.795)
H17: at (1.586, -3.466, -1.407)
H18: at (3.216, -1.949, -2.578)
H19: at (2.435, 0.366, -2.914)
H20: at (3.583, 0.231, -0.043)
H21: at (5.403, 1.444, -1.191)
H22: at (4.598, 1.371, -2.704)
H23: at (0.221, 0.493, -3.101)
H24: at (-1.946, 0.445, -2.213)
H25: at (0.329, 0.518, 0.799)
H26: at (-0.569, 0.397, 3.174)
H27: at (-3.770, -0.683, 4.118)
H28: at (-2.253, 0.126, 4.670)
H29: at (-3.694, 1.084, 4.270)
H30: at (-4.605, 0.161, 1.641)
H31: at (-3.703, 0.277, -0.647)

Relaxed:
C1: at (1.498, -2.349, -1.322)
C2: at (2.373, -1.564, -1.945)
C3: at (2.354, -0.061, -1.889)
C4: at (3.539, 0.459, -1.134)
C5: at (4.542, 1.119, -1.706)
O6: at (1.189, 0.419, -1.222)
C7: at (0.063, 0.422, -1.981)
C8: at (-1.178, 0.452, -1.477)
C9: at (-1.609, 0.406, -0.082)
C10: at (-0.737, 0.430, 1.013)
C11: at (-1.230, 0.359, 2.312)
C12: at (-2.595, 0.266, 2.571)
C13: at (-3.123, 0.203, 3.976)
C14: at (-3.466, 0.245, 1.480)
C15: at (-2.983, 0.315, 0.183)
H16: at (0.685, -1.935, -0.740)
H17: at (1.577, -3.424, -1.385)
H18: at (3.186, -1.991, -2.523)
H19: at (2.376, 0.343, -2.907)
H20: at (3.547, 0.236, -0.074)
H21: at (5.395, 1.452, -1.133)
H22: at (4.536, 1.342, -2.765)
H23: at (0.225, 0.426, -3.054)
H24: at (-1.965, 0.499, -2.218)
H25: at (0.326, 0.511, 0.849)
H26: at (-0.535, 0.380, 3.142)
H27: at (-3.795, -0.644, 4.106)
H28: at (-2.310, 0.104, 4.693)
H29: at (-3.681, 1.106, 4.224)
H30: at (-4.532, 0.174, 1.649)
H31: at (-3.677, 0.297, -0.647)